Bond lengths and angles, computed (isolated molecules, atoms numbered as in the SMILES, hydrogens last):

CC/C(=N/c1nc(S(N)(=O)=O)co1)c1cncnc1C(C)(C)C:

bond: length (Å)
C1-C2: 1.530
C2-C3: 1.502
C3=N4: 1.284
N4-C5: 1.377
C5:N6: 1.298
N6:C7: 1.383
C7-S8: 1.747
S8-N9: 1.626
S8=O10: 1.423
S8=O11: 1.421
C7:C12: 1.350
C12:O13: 1.363
C3-C14: 1.493
C14:C15: 1.395
C15:N16: 1.330
N16:C17: 1.331
C17:N18: 1.326
N18:C19: 1.341
C19-C20: 1.525
C20-C21: 1.534
C20-C22: 1.526
C20-C23: 1.534
O13:C5: 1.356
C19:C14: 1.403

angle: value (degrees)
C1-C2-C3: 111.1
C2-C3-N4: 117.8
C2-C3-C14: 117.6
N4-C3-C14: 124.0
C3-N4-C5: 119.0
N4-C5-N6: 130.1
N4-C5-O13: 115.5
N6-C5-O13: 114.3
C5-N6-C7: 103.7
N6-C7-S8: 121.2
N6-C7-C12: 110.0
S8-C7-C12: 128.8
C7-S8-N9: 105.3
C7-S8-O10: 106.0

CC/C(=N\c1nc(S(N)(=O)=O)co1)c1cncnc1C(C)(C)C:

bond: length (Å)
C1-C2: 1.531
C2-C3: 1.511
C3=N4: 1.282
N4-C5: 1.377
C5:N6: 1.297
N6:C7: 1.386
C7-S8: 1.746
S8-N9: 1.627
S8=O10: 1.423
S8=O11: 1.421
C7:C12: 1.349
C12:O13: 1.363
C3-C14: 1.489
C14:C15: 1.391
C15:N16: 1.332
N16:C17: 1.329
C17:N18: 1.330
N18:C19: 1.338
C19-C20: 1.525
C20-C21: 1.531
C20-C22: 1.535
C20-C23: 1.529
O13:C5: 1.356
C19:C14: 1.406

angle: value (degrees)
C1-C2-C3: 110.5
C2-C3-N4: 126.2
C2-C3-C14: 117.2
N4-C3-C14: 116.3
C3-N4-C5: 120.2
N4-C5-N6: 130.0
N4-C5-O13: 115.2
N6-C5-O13: 114.5
C5-N6-C7: 103.5
N6-C7-S8: 122.4
N6-C7-C12: 110.1
S8-C7-C12: 127.5
C7-S8-N9: 105.8
C7-S8-O10: 105.8

Fc1nnc(OC(F)(F)F)o1:

bond: length (Å)
F1-C2: 1.291
C2:N3: 1.273
N3:N4: 1.417
N4:C5: 1.279
C5-O6: 1.335
O6-C7: 1.381
C7-F8: 1.313
C7-F9: 1.317
C7-F10: 1.317
C5:O11: 1.350
O11:C2: 1.351

angle: value (degrees)
F1-C2-N3: 128.4
F1-C2-O11: 115.6
N3-C2-O11: 116.0
C2-N3-N4: 104.4
N3-N4-C5: 104.8
N4-C5-O6: 131.4
N4-C5-O11: 115.5
O6-C5-O11: 113.2
C5-O6-C7: 117.5
O6-C7-F8: 105.7
O6-C7-F9: 111.5
O6-C7-F10: 111.5
F8-C7-F9: 109.4
F8-C7-F10: 109.4

CN(C)[C@@H]1CC(=O)N(Cl)C1:

bond: length (Å)
C1-N2: 1.455
N2-C3: 1.455
N2-C4: 1.451
C4-C5: 1.529
C5-C6: 1.517
C6=O7: 1.204
C6-N8: 1.381
N8-Cl9: 1.687
N8-C10: 1.452
C10-C4: 1.535

angle: value (degrees)
C1-N2-C3: 109.5
C1-N2-C4: 110.7
C3-N2-C4: 110.4
N2-C4-C5: 113.2
N2-C4-C10: 112.2
C5-C4-C10: 103.3
C4-C5-C6: 105.5
C5-C6-O7: 128.3
C5-C6-N8: 105.6
O7-C6-N8: 126.1
C6-N8-Cl9: 119.6
C6-N8-C10: 113.8
Cl9-N8-C10: 119.2
N8-C10-C4: 101.3